## Calculated conformers (gas phase, atoms numbered as in the SMILES, hydrogens last, from a machine-learned potential, ±0.4 kJ/mol)

### CC(=O)[C@@H]1C(=O)NC(=O)[C@@H]1N(C)C

conformer  shape                                    energy above the lowest (kJ/mol)
1          C1-C2-C4-C5 -157°; C8-C10-N11-C12 -40°   0.00
2          C1-C2-C4-C5 24°; C8-C10-N11-C12 -39°     5.23
3          C1-C2-C4-C5 -103°; C8-C10-N11-C12 -175°  7.59
4          C1-C2-C4-C5 29°; C8-C10-N11-C12 168°     11.44

### N#CCCSC(=O)CCCO

conformer  shape                                                                                                                    energy above the lowest (kJ/mol)
1          C2-C3-C4-S5 -53°; C3-C4-S5-C6 97°; C4-S5-C6-O7 9°; S5-C6-C8-C9 154°; C6-C8-C9-C10 -56°; hydrogen bond O11-H···N1 2.15 Å  0.00
2          C2-C3-C4-S5 178°; C3-C4-S5-C6 79°; C4-S5-C6-O7 -2°; S5-C6-C8-C9 162°; C6-C8-C9-C10 -68°                                  7.91
3          C2-C3-C4-S5 -63°; C3-C4-S5-C6 -78°; C4-S5-C6-O7 3°; S5-C6-C8-C9 106°; C6-C8-C9-C10 71°; hydrogen bond O11-H···O7 1.96 Å  8.03
4          C2-C3-C4-S5 63°; C3-C4-S5-C6 77°; C4-S5-C6-O7 0°; S5-C6-C8-C9 -179°; C6-C8-C9-C10 179°                                   10.22
5          C2-C3-C4-S5 -64°; C3-C4-S5-C6 -79°; C4-S5-C6-O7 2°; S5-C6-C8-C9 -163°; C6-C8-C9-C10 69°                                  11.13